Distorted molecules: computed positions (Å) and forces (kJ/mol/Å, ±0.9); atoms in the order of the SMILES, hydrogens last

Nc1ccc(CB[N+](=O)[O-])cc1

Energy above the relaxed shape: 36.7 kJ/mol

atom x y z Fx Fy Fz
N1 -2.128 -2.913 0.325 -11.3 17.6 15.5
C2 -1.282 -1.811 0.374 138.7 -138.7 -129.9
C3 -1.555 -0.663 1.024 -587.4 8.4 273.1
C4 -0.781 0.415 1.166 198.9 133.7 -30.3
C5 0.490 0.369 0.587 30.8 27.7 -1.0
C6 1.427 1.567 0.669 8.7 -2.4 -4.0
B7 0.859 2.262 -0.584 1.9 -0.9 1.7
N8 1.566 2.062 -1.911 1.4 1.1 -3.0
O9 2.293 3.049 -2.084 -1.2 -0.9 1.6
O10 1.468 1.120 -2.678 -0.2 0.3 0.6
C11 0.846 -0.779 -0.125 3.2 3.0 -0.2
C12 -0.019 -1.856 -0.224 15.0 -32.1 -20.2
H13 -3.104 -2.704 0.449 -1.6 2.0 1.6
H14 -1.972 -3.532 -0.453 2.8 5.3 0.7
H15 -2.626 -0.607 1.541 213.4 -13.6 -104.3
H16 -1.086 1.300 1.709 -14.2 -14.3 0.2
H17 1.267 2.115 1.592 -1.0 0.3 0.9
H18 2.466 1.257 0.592 -1.8 2.0 -0.2
H19 -0.125 2.914 -0.640 -1.4 0.5 -0.6
H20 1.812 -0.830 -0.608 -0.3 0.0 0.1
H21 0.283 -2.742 -0.768 5.4 0.9 -2.2

CO/C(CC=O)=N/C[N+](=O)[O-]

Energy above the relaxed shape: 108.1 kJ/mol

atom x y z Fx Fy Fz
C1 1.404 0.236 2.434 -62.0 86.0 202.3
O2 0.076 0.223 1.991 -120.2 -124.6 -269.4
C3 -0.074 -0.035 0.605 85.3 218.0 201.0
C4 -1.561 -0.015 0.275 321.3 -200.0 -392.4
C5 -2.043 1.218 -0.308 92.3 371.4 -119.0
O6 -1.371 2.196 -0.687 -99.2 -215.3 77.6
N7 0.981 0.039 -0.129 -150.3 -57.5 42.1
C8 0.760 -0.088 -1.535 222.0 114.4 -53.4
N9 0.803 -1.520 -1.957 -118.8 151.8 -124.7
O10 0.137 -2.281 -1.359 -187.6 -233.3 316.5
O11 1.234 -1.788 -3.034 202.5 25.0 -223.9
H12 1.302 0.280 3.533 22.1 -6.9 -47.4
H13 1.881 1.127 2.109 62.3 59.3 -42.9
H14 1.935 -0.626 2.163 68.7 -107.2 -53.2
H15 -2.106 -0.273 1.096 -157.1 -109.7 189.7
H16 -1.647 -0.766 -0.662 -35.5 103.7 225.7
H17 -3.114 1.269 -0.454 -58.4 -11.0 0.8
H18 -0.139 0.392 -1.926 -13.9 -48.2 1.4
H19 1.621 0.342 -2.108 -73.6 -16.0 69.3

C#C[C@H]1CCC=C[C@H]1[C@H]1CO1

Energy above the relaxed shape: 284.7 kJ/mol

atom x y z Fx Fy Fz
C1 -1.951 -0.643 -1.905 -387.3 -263.9 -262.9
C2 -0.982 -0.102 -1.493 111.8 139.0 107.0
C3 0.052 0.654 -0.847 584.3 -481.3 -205.6
C4 -0.251 1.898 -0.296 -17.0 687.7 -37.0
C5 -1.366 1.845 0.660 -235.6 -144.4 -17.3
C6 -1.119 0.833 1.692 -37.9 -201.2 185.6
C7 -0.265 -0.192 1.548 268.9 -9.7 107.1
C8 0.771 -0.294 0.391 -331.9 320.6 -60.0
C9 0.901 -1.688 0.079 814.2 208.6 28.6
C10 2.267 -2.092 -0.491 -695.2 -556.2 158.6
O11 1.861 -2.313 0.963 21.0 -33.1 -202.6
H12 -2.788 -1.196 -2.477 192.8 130.0 148.1
H13 0.969 0.738 -1.675 -210.7 -8.3 188.0
H14 0.622 2.495 0.175 -87.6 -152.5 -51.8
H15 -0.558 2.688 -1.103 38.7 -143.7 89.2
H16 -1.589 2.743 1.139 -5.3 172.5 55.6
H17 -2.347 1.577 0.133 115.6 22.4 44.6
H18 -1.701 0.771 2.648 25.0 52.1 -106.6
H19 0.035 -0.894 2.413 -103.6 105.4 -126.7
H20 1.733 0.209 0.562 -31.8 -32.2 33.7
H21 0.111 -2.174 -0.149 -502.9 -348.5 -140.2
H22 2.257 -2.983 -1.190 25.2 89.2 132.2
H23 2.942 -1.433 -0.610 449.2 447.6 -67.5

O=C(CCCO)O/N=C\Cl

Energy above the relaxed shape: 772.0 kJ/mol

atom x y z Fx Fy Fz
O1 1.892 0.203 -0.247 -760.0 -304.2 -223.4
C2 0.680 -0.454 -0.469 994.7 -107.4 698.8
C3 -0.483 -0.254 -1.110 -598.6 284.1 -530.8
C4 -1.370 0.881 -0.506 -175.3 387.7 -220.0
C5 -0.814 2.191 0.160 1398.6 -1244.6 -806.3
O6 0.101 2.822 -1.105 -1176.3 609.4 107.8
O7 0.418 -1.658 0.285 346.6 172.2 81.5
N8 1.772 -1.850 1.274 -217.2 326.9 -341.6
C9 1.536 -2.846 1.914 -24.9 -522.4 126.1
Cl10 0.281 -4.103 1.773 31.8 101.7 12.5
H11 -1.413 -1.156 -1.117 353.3 204.5 -49.1
H12 -0.066 0.232 -2.143 -162.5 -145.7 159.7
H13 -2.195 1.335 -1.383 223.6 -175.9 239.8
H14 -1.878 0.564 0.339 -161.8 -161.2 117.7
H15 -0.029 1.810 0.810 -39.4 102.1 77.5
H16 -1.394 2.797 0.305 -1060.2 1105.3 340.7
H17 0.761 2.358 -0.995 1037.1 -685.6 142.2
H18 2.393 -3.320 2.385 -9.6 53.0 67.0

CC[C@H](Br)CCc1ccc(C)cc1

Energy above the relaxed shape: 24.0 kJ/mol

atom x y z Fx Fy Fz
C1 2.474 2.375 2.091 0.4 -0.2 3.4
C2 2.588 0.891 1.779 25.3 -0.9 -38.3
C3 1.258 0.180 1.623 99.9 -1.0 -192.5
Br4 0.352 0.233 3.191 -172.2 10.5 299.8
C5 1.411 -1.262 1.181 21.9 -5.2 -40.2
C6 0.098 -1.985 0.873 0.6 0.1 -0.2
C7 -0.696 -1.294 -0.203 -0.7 -0.7 1.1
C8 -0.305 -1.381 -1.542 -0.3 1.2 -0.5
C9 -1.003 -0.709 -2.534 0.3 -1.0 -1.2
C10 -2.119 0.074 -2.225 -1.0 -0.6 -1.5
C11 -2.878 0.784 -3.309 -0.6 0.2 -2.5
C12 -2.509 0.158 -0.893 0.9 -0.2 3.0
C13 -1.807 -0.516 0.106 1.0 -0.2 -1.2
H14 2.011 2.537 3.063 1.1 1.6 -1.5
H15 1.866 2.881 1.341 -0.5 0.6 -1.4
H16 3.457 2.843 2.100 -1.2 -1.2 0.5
H17 3.176 0.381 2.545 -2.7 -0.1 1.5
H18 3.119 0.759 0.832 6.1 4.0 1.3
H19 0.609 0.725 0.939 22.4 -3.1 -32.8
H20 1.970 -1.813 1.941 -0.6 2.3 2.5
H21 2.026 -1.247 0.275 0.4 -7.1 -1.6
H22 -0.499 -2.056 1.782 -0.6 -1.6 -1.4
H23 0.333 -3.004 0.559 -0.1 1.6 1.3
H24 0.553 -1.987 -1.808 -0.2 0.4 0.1
H25 -0.684 -0.795 -3.566 -0.3 0.1 0.9
H26 -2.216 1.412 -3.905 -0.5 0.0 0.4
H27 -3.660 1.416 -2.892 1.2 -1.2 -0.4
H28 -3.348 0.070 -3.988 0.4 1.7 1.8
H29 -3.370 0.758 -0.627 -0.3 -0.1 -0.4
H30 -2.125 -0.432 1.137 -0.5 0.4 0.0

C#CCC(=O)OCC(F)(F)F

Energy above the relaxed shape: 510.6 kJ/mol

atom x y z Fx Fy Fz
C1 -2.273 1.140 3.374 17.5 -18.0 -14.0
C2 -1.689 0.514 2.566 272.3 -291.3 -393.1
C3 -0.931 -0.359 1.448 -247.3 28.1 713.9
C4 -0.309 0.492 0.499 18.0 -2155.2 215.8
O5 -0.275 1.490 0.250 33.4 2351.5 -422.7
O6 0.283 -0.458 -0.333 132.8 -227.1 8.0
C7 1.004 0.059 -1.346 -428.3 263.8 -544.9
C8 1.484 -0.867 -2.426 1092.1 673.2 825.7
F9 2.276 -0.300 -3.354 -136.3 -16.0 -14.2
F10 0.708 -1.627 -2.730 -909.0 -876.3 -565.7
F11 2.464 -1.624 -1.619 -16.8 12.4 -100.6
H12 -2.809 1.713 3.982 -165.7 178.6 210.5
H13 -0.196 -0.952 2.075 -64.4 55.5 -118.6
H14 -1.715 -1.019 1.121 19.0 -23.4 -77.9
H15 1.604 0.862 -1.254 285.9 191.2 166.5
H16 0.231 0.758 -2.034 96.9 -147.4 111.6